Tautomers (computed, gas phase, 298.15 K, ±1.5 to 4 kJ/mol)

tautomer A,tautomer B,ΔH (A to B) (kJ/mol),ΔG (A to B) (kJ/mol)
C=C(O)C(C)(n1cncn1)C1(CO)OCCC1O,CC(=O)C(C)(n1cncn1)C1(CO)OCCC1O,-45.5,-49.3
C=C(O)C(F)(F)C1CCC(CNc2ccc(NOP(C)C)o2)CC1,CC(=O)C(F)(F)C1CCC(CNc2ccc(NOP(C)C)o2)CC1,-51.4,-55.6
CC(=O)C(F)(F)C1CCC(CN=C2CCC(=NOP(C)C)O2)CC1,CC(=O)C(F)(F)C1CCC(CNc2ccc(NOP(C)C)o2)CC1,47.1,48.8
C=C(O)C(F)(F)C1CCC(CN=C2CCC(=NOP(C)C)O2)CC1,CC(=O)C(F)(F)C1CCC(CNc2ccc(NOP(C)C)o2)CC1,17.5,14.2
CC(O)=C(N=C(O)c1cocc1NOC#N)C(=O)c1nnns1,CC(=O)C(NC(=O)c1cocc1NOC#N)C(=O)c1nnns1,-49.1,-51.4
C=C(O)C(=NC(=O)c1cocc1NOC#N)C(O)=C1NN=NS1,CC(=O)C(NC(=O)c1cocc1NOC#N)C(=O)c1nnns1,-119.0,-126.9
CC(O)=C(NC(=O)c1cocc1NOC#N)C(=O)c1nnns1,CC(=O)C(NC(=O)c1cocc1NOC#N)C(=O)c1nnns1,5.9,-0.8
CC(=O)C(NC(=O)c1cocc1NOC#N)=C(O)c1nnns1,CC(=O)C(NC(=O)c1cocc1NOC#N)C(=O)c1nnns1,18.3,13.9
CC(O)C(=O)CC1CCCCNC1,CC(=O)C(O)CC1CCCCNC1,5.3,4.4
CC(O)=C(O)CC1CCCCNC1,CC(=O)C(O)CC1CCCCNC1,-44.9,-45.9
CC(O)C(O)=CC1CCCCNC1,CC(=O)C(O)CC1CCCCNC1,-45.9,-45.5
C=C(O)C(O)CC1CCCCNC1,CC(=O)C(O)CC1CCCCNC1,-57.2,-57.7
CC(O)=C(O)OC(=O)C1(Cl)CCNC1,CC(=O)C(O)OC(=O)C1(Cl)CCNC1,-53.1,-56.6
CC(O)C(=O)OC(=O)C1(Cl)CCNC1,CC(=O)C(O)OC(=O)C1(Cl)CCNC1,3.9,3.4
C=C(O)C(O)OC(=O)C1(Cl)CCNC1,CC(=O)C(O)OC(=O)C1(Cl)CCNC1,-45.5,-49.8
C=C(O)C(Oc1ncsn1)C1=C(P(C)C)NC=C(N=N)N1,CC(=O)C(Oc1ncsn1)c1nc(NN)cnc1P(C)C,-154.1,-156.0
CC(O)=C(Oc1ncsn1)c1nc(NN)cnc1P(C)C,CC(=O)C(Oc1ncsn1)c1nc(NN)cnc1P(C)C,-18.2,-21.7
C=C(O)C(Oc1ncsn1)c1nc(NN)cnc1P(C)C,CC(=O)C(Oc1ncsn1)c1nc(NN)cnc1P(C)C,-54.2,-55.6
CC(=O)C(Oc1ncsn1)=C1NC(NN)=CN=C1P(C)C,CC(=O)C(Oc1ncsn1)c1nc(NN)cnc1P(C)C,-37.7,-40.7
C=C(O)C(Oc1nnc(C(C)(C)C)c(Cl)n1)C1CC1,CC(=O)C(Oc1nnc(C(C)(C)C)c(Cl)n1)C1CC1,-42.0,-46.4
CC(O)=C(Oc1nnc(C(C)(C)C)c(Cl)n1)C1CC1,CC(=O)C(Oc1nnc(C(C)(C)C)c(Cl)n1)C1CC1,-38.1,-39.7
C=C(O)C1(C#N)CCNCC1,CC(=O)C1(C#N)CCNCC1,-45.8,-49.1
C=C(O)C1(C(=O)O)CCCCC1,CC(=O)C1(C(=O)O)CCCCC1,-48.7,-53.6
C=C(O)C1(C)CCCC(C(F)(F)F)CCC1N[Si](C)(C)C,CC(=O)C1(C)CCCC(C(F)(F)F)CCC1N[Si](C)(C)C,-56.3,-57.0
C=C(O)C1(CO)CN1,CC(=O)C1(CO)CN1,-51.9,-53.2